**Computed heats of reaction (gas phase, 298.15 K, from a machine-learned potential, ±3 kJ/mol)**

| reaction | type | reaction enthalpy (kJ/mol) |
| --- | --- | --- |
| O=CCNC(=O)c1cccc(O)c1 + CN (methylamine) -> CN=CCNC(=O)c1cccc(O)c1 + O (water) | imine formation with methylamine | -22.1 |
| O=CCNC(=O)c1cccc(O)c1 + C (methane) -> CC=O (acetaldehyde) + CNC(=O)c1cccc(O)c1 | exchange of groups with methane | 19.0 |
| O=CCNC(=O)c1cccc(O)c1 + ClCl (chlorine) -> O=CC(Cl)NC(=O)c1cccc(O)c1 + Cl (hydrogen chloride) | chlorination of a saturated carbon | -118.4 |
| O=CCNC(=O)c1cccc(O)c1 + C (methane) -> C=O (formaldehyde) + CCNC(=O)c1cccc(O)c1 | exchange of groups with methane | 45.6 |
| O=CCNC(=O)c1cccc(O)c1 + ClCl (chlorine) -> O=CCNC(=O)c1ccc(Cl)c(O)c1 + Cl (hydrogen chloride) | chlorination of the aromatic ring | -124.8 |
| O=CCNC(=O)c1cccc(O)c1 + [H][H] (hydrogen) -> O=C(NCCO)c1cccc(O)c1 | hydrogenation of the C=O bond | -75.7 |
| O=CCNC(=O)c1cccc(O)c1 + O[N+](=O)[O-] (nitric acid) -> O=CCNC(=O)c1cc(O)cc([N+](=O)[O-])c1 + O (water) | nitration of the aromatic ring with nitric acid | -122.1 |
| O=CCNC(=O)c1cccc(O)c1 + C#N (hydrogen cyanide) -> N#CC(O)CNC(=O)c1cccc(O)c1 | addition of hydrogen cyanide to the carbonyl group | -62.3 |
| O=CCNC(=O)c1cccc(S)c1 + O[N+](=O)[O-] (nitric acid) -> O=CCNC(=O)c1cc(S)cc([N+](=O)[O-])c1 + O (water) | nitration of the aromatic ring with nitric acid | -121.3 |
| O=CCNC(=O)c1cccc(S)c1 + O (water) -> O=C(NCC(O)O)c1cccc(S)c1 | hydration of the carbonyl group | -39.0 |
| O=CCNC(=O)c1cccc(S)c1 + ClCl (chlorine) -> O=CCNC(=O)c1cccc(S)c1Cl + Cl (hydrogen chloride) | chlorination of the aromatic ring | -104.4 |
| O=CCNC(=O)c1cccc(S)c1 + ClCl (chlorine) -> O=CCNC(=O)c1ccc(Cl)c(S)c1 + Cl (hydrogen chloride) | chlorination of the aromatic ring | -120.9 |
| O=CCNC(=O)c1cccc(S)c1 + ClCl (chlorine) -> O=CC(Cl)NC(=O)c1cccc(S)c1 + Cl (hydrogen chloride) | chlorination of a saturated carbon | -118.2 |
| O=CCNC(=O)c1cccc(S)c1 + C#N (hydrogen cyanide) -> N#CC(O)CNC(=O)c1cccc(S)c1 | addition of hydrogen cyanide to the carbonyl group | -63.3 |
| O=CCNC(=O)c1cccc(S)c1 + OO (hydrogen peroxide) -> O=C(O)CNC(=O)c1cccc(S)c1 + O (water) | oxidation of the C(=O)-H group with hydrogen peroxide | -367.6 |
| O=CCNC(=O)c1cccc(S)c1 + CO (methanol) -> COC(O)CNC(=O)c1cccc(S)c1 | addition of methanol to the carbonyl group | -54.9 |